Bond dissociation enthalpies, computed (isolated molecules, 298.15 K, from a machine-learned potential, ±0.5 kcal/mol):

CC(=O)OC=NC(=O)C[Si](C)(C)C:

bond: radicals formed | bond dissociation enthalpy (kcal/mol)
C-C: CC(=O)OC=N[C]=O + [CH2][Si](C)(C)C | 78.5
C-N: CC(=O)OC=[N] + C[Si](C)(C)C[C]=O | 82.6
C-O: C[C]=O + C[Si](C)(C)CC(=O)N=C[O] | 83.7
C-Si: [CH2]C(=O)N=COC(C)=O + C[Si](C)C | 89.2
C-Si: CC(=O)OC=NC(=O)C[Si](C)C + [CH3] | 93.3
C-O: CC([O])=O + [CH]=NC(=O)C[Si](C)(C)C | 94.1
C-C: [CH3] + C[Si](C)(C)CC(=O)N=CO[C]=O | 94.9
C-H: CC(=O)OC=NC(=O)[CH][Si](C)(C)C + [H] | 95.7
C-H: [CH2]C(=O)OC=NC(=O)C[Si](C)(C)C + [H] | 98.3
C-H: [CH2][Si](C)(C)CC(=O)N=COC(C)=O + [H] | 101.9
C-H: CC(=O)O[C]=NC(=O)C[Si](C)(C)C + [H] | 104.2

CC(C)CNS(=O)(=O)CC(N)=O:

C-S: CC(C)CN[S](=O)=O + [CH2]C(N)=O | 70.8
N-S: CC(C)C[NH] + NC(=O)C[S](=O)=O | 76.9
C-C: C[CH]C + [CH2]NS(=O)(=O)CC(N)=O | 84.8
C-C: [CH3] + C[CH]CNS(=O)(=O)CC(N)=O | 88.9
C-C: [CH2]S(=O)(=O)NCC(C)C + N[C]=O | 89.7
C-N: [CH2]C(C)C + [NH]S(=O)(=O)CC(N)=O | 92.5
C-H: CC(C)[CH]NS(=O)(=O)CC(N)=O + [H] | 95.4
C-H: C[C](C)CNS(=O)(=O)CC(N)=O + [H] | 97.0
C-H: CC(C)CNS(=O)(=O)[CH]C(N)=O + [H] | 98.5
C-H: [CH2]C(C)CNS(=O)(=O)CC(N)=O + [H] | 100.9
N-H: CC(C)C[N]S(=O)(=O)CC(N)=O + [H] | 101.6
C-N: CC(C)CNS(=O)(=O)C[C]=O + [NH2] | 102.2
N-H: CC(C)CNS(=O)(=O)CC([NH])=O + [H] | 114.4

FC(F)(F)c1nncs1:

C-C: F[C](F)F + [c]1nncs1 | 105.6
C-H: FC(F)(F)c1nn[c]s1 + [H] | 114.7
C-F: [F] + F[C](F)c1nncs1 | 124.7

C=Cc1cccc(NCOC)c1:

C-N: C=Cc1cccc([NH])c1 + [CH2]OC | 74.2
C-O: [CH2]Nc1cccc(C=C)c1 + C[O] | 81.0
C-O: C=Cc1cccc(NC[O])c1 + [CH3] | 84.7
N-H: C=Cc1cccc([N]COC)c1 + [H] | 90.3
C-H: C=Cc1cccc(N[CH]OC)c1 + [H] | 93.7
C-H: [CH2]OCNc1cccc(C=C)c1 + [H] | 96.7
C-N: C=Cc1c[c]ccc1 + COC[NH] | 101.8
C-H: C=[C]c1cccc(NCOC)c1 + [H] | 103.6
C-H: [CH]=Cc1cccc(NCOC)c1 + [H] | 111.8
C-H: C=Cc1c[c]cc(NCOC)c1 + [H] | 112.5
C-H: C=Cc1[c]c(NCOC)ccc1 + [H] | 112.8
C-H: C=Cc1cc[c]c(NCOC)c1 + [H] | 113.2
C-H: C=Cc1[c]ccc(NCOC)c1 + [H] | 113.8
C-C: [CH]=C + COCNc1c[c]ccc1 | 115.8

C#Cc1nc(SC)c[nH]1:

C-S: C#Cc1nc([S])c[nH]1 + [CH3] | 65.9
N-H: C#CC1=NC(SC)=C[N]1 + [H] | 84.0
C-S: C#Cc1n[c]c[nH]1 + C[S] | 91.3
C-H: C#Cc1nc(S[CH2])c[nH]1 + [H] | 94.8
C-H: C#Cc1nc(SC)[c][nH]1 + [H] | 121.2
C-H: [C]#Cc1nc(SC)c[nH]1 + [H] | 123.8
C-C: [C]#C + CSc1c[nH][c]n1 | 142.6

C=C(C)CC(=O)Cc1ccc(C#N)cc1:

C-C: C=C(C)C[C]=O + [CH2]c1ccc(C#N)cc1 | 71.1
C-C: [CH2]C(=C)C + N#Cc1ccc(C[C]=O)cc1 | 72.1
C-H: C=C(C)[CH]C(=O)Cc1ccc(C#N)cc1 + [H] | 83.3
C-H: C=C(C)CC(=O)[CH]c1ccc(C#N)cc1 + [H] | 84.2
C-H: [CH2]C(=C)CC(=O)Cc1ccc(C#N)cc1 + [H] | 89.1
C-C: C=[C]C + [CH2]C(=O)Cc1ccc(C#N)cc1 | 93.6
C-C: [CH2]C(=O)CC(=C)C + N#Cc1cc[c]cc1 | 98.0
C-C: C=[C]CC(=O)Cc1ccc(C#N)cc1 + [CH3] | 101.0
C-H: [CH]=C(C)CC(=O)Cc1ccc(C#N)cc1 + [H] | 112.1
C-H: C=C(C)CC(=O)Cc1[c]cc(C#N)cc1 + [H] | 113.5
C-H: C=C(C)CC(=O)Cc1c[c]c(C#N)cc1 + [H] | 114.4
C-C: C=C(C)CC(=O)Cc1cc[c]cc1 + [C]#N | 134.1

CN(C)c1ccc(F)cn1:

C-N: [CH3] + C[N]c1ccc(F)cn1 | 72.8
C-H: [CH2]N(C)c1ccc(F)cn1 + [H] | 90.5
C-N: C[N]C + Fc1cc[c]nc1 | 95.9
C-H: CN(C)c1ccc(F)[c]n1 + [H] | 107.6
C-H: CN(C)c1[c]cc(F)cn1 + [H] | 111.1
C-H: CN(C)c1c[c]c(F)cn1 + [H] | 114.2
C-F: CN(C)c1cc[c]cn1 + [F] | 125.7

C#CCC1NC1C#C:

C-C: C#C[CH2] + C#CC1[CH]N1 | 85.1
C-H: C#C[CH]C1NC1C#C + [H] | 87.3
N-H: C#CCC1[N]C1C#C + [H] | 96.8
C-H: C#CCC1N[C]1C#C + [H] | 97.9
C-H: C#CC[C]1NC1C#C + [H] | 104.3
C-C: [C]#C + C#CC1NC1[CH2] | 122.0
C-C: C#CCC1[CH]N1 + [C]#C | 130.4
C-H: [C]#CC1NC1CC#C + [H] | 131.8
C-H: [C]#CCC1NC1C#C + [H] | 133.4